## Computed enthalpies of homolysis (isolated molecules, 298.15 K, some bonds left out, ±2 kJ/mol)

### COCC(N=O)[N+](=O)[O-]

bond: radicals formed | enthalpy of homolysis (kJ/mol)
- C-H: [CH2]OCC(N=O)[N+](=O)[O-] + hydrogen atom, [H] | 406
- C-O: methyl radical, [CH3] + [O]CC(N=O)[N+](=O)[O-] | 358
- C-H: COC[C](N=O)[N+](=O)[O-] + hydrogen atom, [H] | 297
- C-C: [CH2]OC + O=N[CH][N+](=O)[O-] | 240
- C-N: COC[CH][N+](=O)[O-] + [N]=O | 142
- C-N: COC[CH]N=O + O=[N+][O-] | 106

### COCC(N=O)c1ccc(N)cc1

- C-H: COCC(N=O)c1c[c]c(N)cc1 + hydrogen atom, [H] | 474
- C-H: COCC(N=O)c1[c]cc(N)cc1 + hydrogen atom, [H] | 473
- C-N: COCC(N=O)c1cc[c]cc1 + amino radical, [NH2] | 438
- C-H: [CH2]OCC(N=O)c1ccc(N)cc1 + hydrogen atom, [H] | 405
- N-H: COCC(N=O)c1ccc([NH])cc1 + hydrogen atom, [H] | 382
- C-O: methyl radical, [CH3] + Nc1ccc(C(C[O])N=O)cc1 | 353
- C-C: COC[CH]N=O + Nc1cc[c]cc1 | 310
- C-H: COC[C](N=O)c1ccc(N)cc1 + hydrogen atom, [H] | 282
- C-C: [CH2]OC + Nc1ccc([CH]N=O)cc1 | 216
- C-N: COC[CH]c1ccc(N)cc1 + [N]=O | 121

### COCC(N=O)c1ccco1

- C-H: COCC(N=O)c1[c]cco1 + hydrogen atom, [H] | 504
- C-H: COCC(N=O)c1c[c]co1 + hydrogen atom, [H] | 503
- C-H: COCC(N=O)c1cc[c]o1 + hydrogen atom, [H] | 502
- C-H: [CH2]OCC(N=O)c1ccco1 + hydrogen atom, [H] | 405
- C-H: CO[CH]C(N=O)c1ccco1 + hydrogen atom, [H] | 392
- C-O: methyl radical, [CH3] + [O]CC(N=O)c1ccco1 | 355
- C-C: COC[CH]N=O + [c]1ccco1 | 338
- C-H: COC[C](N=O)c1ccco1 + hydrogen atom, [H] | 280
- C-C: [CH2]OC + O=N[CH]c1ccco1 | 228
- C-N: COC[CH]c1ccco1 + [N]=O | 102

### COCCC(CC#N)N=O

- C-H: COC[CH]C(CC#N)N=O + hydrogen atom, [H] | 414
- C-H: [CH2]OCCC(CC#N)N=O + hydrogen atom, [H] | 409
- C-H: CO[CH]CC(CC#N)N=O + hydrogen atom, [H] | 394
- C-H: COCCC([CH]C#N)N=O + hydrogen atom, [H] | 388
- C-O: methoxy radical, C[O] + [CH2]CC(CC#N)N=O | 361
- C-O: methyl radical, [CH3] + N#CCC(CC[O])N=O | 357
- C-H: COCC[C](CC#N)N=O + hydrogen atom, [H] | 286
- C-C: [CH2]COC + N#CC[CH]N=O | 263
- C-C: COCC[CH]N=O + [CH2]C#N | 218
- C-N: COCC[CH]CC#N + [N]=O | 164

### COCCC(F)N=O

- C-H: COC[CH]C(F)N=O + hydrogen atom, [H] | 415
- C-H: [CH2]OCCC(F)N=O + hydrogen atom, [H] | 401
- C-H: CO[CH]CC(F)N=O + hydrogen atom, [H] | 393
- C-O: methoxy radical, C[O] + [CH2]CC(F)N=O | 361
- C-C: [CH2]OC + [CH2]C(F)N=O | 359
- C-O: methyl radical, [CH3] + [O]CCC(F)N=O | 351
- C-F: COCC[CH]N=O + fluorine atom, [F] | 346
- C-H: COCC[C](F)N=O + hydrogen atom, [H] | 300
- C-C: [CH2]COC + O=N[CH]F | 273
- C-N: COCC[CH]F + [N]=O | 170

### COCCC(N=O)c1ccc(C(F)(F)F)cc1

- C-F: COCCC(N=O)c1ccc([C](F)F)cc1 + fluorine atom, [F] | 499
- C-H: COCCC(N=O)c1c[c]c(C(F)(F)F)cc1 + hydrogen atom, [H] | 477
- C-H: COCCC(N=O)c1[c]cc(C(F)(F)F)cc1 + hydrogen atom, [H] | 477
- C-C: COCCC(N=O)c1cc[c]cc1 + F[C](F)F | 463
- C-H: COC[CH]C(N=O)c1ccc(C(F)(F)F)cc1 + hydrogen atom, [H] | 424
- C-H: [CH2]OCCC(N=O)c1ccc(C(F)(F)F)cc1 + hydrogen atom, [H] | 405
- C-H: CO[CH]CC(N=O)c1ccc(C(F)(F)F)cc1 + hydrogen atom, [H] | 400
- C-O: methoxy radical, C[O] + [CH2]CC(N=O)c1ccc(C(F)(F)F)cc1 | 365
- C-O: methyl radical, [CH3] + [O]CCC(N=O)c1ccc(C(F)(F)F)cc1 | 356
- C-C: COCC[CH]N=O + FC(F)(F)c1cc[c]cc1 | 305
- C-H: COCC[C](N=O)c1ccc(C(F)(F)F)cc1 + hydrogen atom, [H] | 281
- C-C: [CH2]COC + O=N[CH]c1ccc(C(F)(F)F)cc1 | 241
- C-N: COCC[CH]c1ccc(C(F)(F)F)cc1 + [N]=O | 121

### COCCCN=O

- C-H: COC[CH]CN=O + hydrogen atom, [H] | 417
- C-H: [CH2]OCCCN=O + hydrogen atom, [H] | 403
- C-H: CO[CH]CCN=O + hydrogen atom, [H] | 398
- C-O: methoxy radical, C[O] + [CH2]CCN=O | 361
- C-C: [CH2]OC + [CH2]CN=O | 358
- C-O: methyl radical, [CH3] + [O]CCCN=O | 352
- C-H: COCC[CH]N=O + hydrogen atom, [H] | 288
- C-C: [CH2]COC + [CH2]N=O | 255
- C-N: [CH2]CCOC + [N]=O | 169

### COCCN=O

- C-H: [CH2]OCCN=O + hydrogen atom, [H] | 405
- C-O: methyl radical, [CH3] + [O]CCN=O | 357
- C-O: methoxy radical, C[O] + [CH2]CN=O | 352
- C-H: COC[CH]N=O + hydrogen atom, [H] | 292
- C-C: [CH2]OC + [CH2]N=O | 237
- C-N: [CH2]COC + [N]=O | 168